Computed conformers of C[P@](c1nncs1)[C@H](NN)S(=O)(=O)[C@@H]1CCC[C@H](C(=O)O)C1 (isolated molecules, atoms numbered as in the SMILES, hydrogens last, ±0.4 kJ/mol)

conformer	shape	relative energy (kJ/mol)
1	C1-P2-C3-N4 -40°; C1-P2-C8-N9 -68°; P2-C8-N9-N10 169°; C8-N9-N10-H29 -74°; P2-C8-S11-O12 120°; S11 on C14 equatorial; C19 on C18 equatorial	0.0
2	C1-P2-C3-N4 -58°; C1-P2-C8-N9 -57°; P2-C8-N9-N10 -53°; C8-N9-N10-H29 -83°; P2-C8-S11-O12 135°; S11 on C14 equatorial; C19 on C18 equatorial	3.8
3	C1-P2-C3-N4 0°; C1-P2-C8-N9 156°; P2-C8-N9-N10 50°; C8-N9-N10-H29 -164°; P2-C8-S11-O12 -62°; S11 on C14 equatorial; C19 on C18 equatorial	3.9
4	C1-P2-C3-N4 -172°; C1-P2-C8-N9 163°; P2-C8-N9-N10 72°; C8-N9-N10-H29 155°; P2-C8-S11-O12 58°; S11 on C14 equatorial; C19 on C18 equatorial; hydrogen bond N9-H···N4 2.11 Å	4.8
5	C1-P2-C3-N4 -151°; C1-P2-C8-N9 75°; P2-C8-N9-N10 -45°; C8-N9-N10-H29 174°; P2-C8-S11-O12 -42°; S11 on C14 equatorial; C19 on C18 equatorial; hydrogen bond N9-H···N4 2.20 Å; hydrogen bond N10-H···O13 2.17 Å	5.9